Computed conformers (gas phase, atoms numbered as in the SMILES, hydrogens last, ±0.4 kJ/mol):

O=S(=O)(N[C@@H]1CCC[C@@H](Cl)C1)c1nccnn1

conformer: shape, energy above the lowest (kJ/mol)
1: O1-S2-N4-C5 -179°; S2-N4-C5-C6 -146°; O1-S2-C12-N13 82°; N4 on C5 axial; Cl10 on C9 equatorial, 0.0
2: O1-S2-N4-C5 45°; S2-N4-C5-C6 -93°; O1-S2-C12-N13 50°; N4 on C5 axial; Cl10 on C9 equatorial, 0.5
3: O1-S2-N4-C5 -33°; S2-N4-C5-C6 -70°; O1-S2-C12-N13 -33°; N4 on C5 equatorial; Cl10 on C9 axial, 2.1
4: O1-S2-N4-C5 51°; S2-N4-C5-C6 -94°; O1-S2-C12-N13 -142°; N4 on C5 equatorial; Cl10 on C9 axial, 2.5
5: O1-S2-N4-C5 37°; S2-N4-C5-C6 48°; O1-S2-C12-N13 -163°; N4 on C5 equatorial; Cl10 on C9 axial, 6.7

CC(C)Cc1cc2ccc(S[C@@H]3CCOC3)c(N)c2s1

1: C1-C2-C4-C5 -60°; C2-C4-C5-C6 116°; C9-C10-S11-C12 90°; C10-S11-C12-C13 163°; C10-C17-N18-H40 156°; hydrogen bond N18-H···O15 2.29 Å, 0.0
2: C1-C2-C4-C5 -59°; C2-C4-C5-C6 116°; C9-C10-S11-C12 -84°; C10-S11-C12-C13 -64°; C10-C17-N18-H40 19°, 3.7
3: C1-C2-C4-C5 -178°; C2-C4-C5-C6 -119°; C9-C10-S11-C12 90°; C10-S11-C12-C13 -170°; C10-C17-N18-H40 -20°, 5.3
4: C1-C2-C4-C5 -175°; C2-C4-C5-C6 74°; C9-C10-S11-C12 106°; C10-S11-C12-C13 -66°; C10-C17-N18-H40 -154°, 6.0
5: C1-C2-C4-C5 60°; C2-C4-C5-C6 73°; C9-C10-S11-C12 103°; C10-S11-C12-C13 -68°; C10-C17-N18-H40 -154°, 8.6

CC[N@@]1C[C@@H]1[C@@H](CNC(C)=O)[C@@H](Cl)[C@H](C)c1nc(F)ccc1CN

1: C1-C2-N3-C4 -158°; C4-C5-C6-C7 87°; C5-C6-C7-N8 -60°; C6-C7-N8-C9 -68°; C7-N8-C9-C10 -15°; hydrogen bond N24-H···N3 2.17 Å, 0.0
2: C1-C2-N3-C4 -155°; C4-C5-C6-C7 83°; C5-C6-C7-N8 54°; C6-C7-N8-C9 -103°; C7-N8-C9-C10 179°, 0.5
3: C1-C2-N3-C4 87°; C4-C5-C6-C7 -46°; C5-C6-C7-N8 -77°; C6-C7-N8-C9 -74°; C7-N8-C9-C10 174°, 17.8
4: C1-C2-N3-C4 -151°; C4-C5-C6-C7 -54°; C5-C6-C7-N8 66°; C6-C7-N8-C9 93°; C7-N8-C9-C10 -179°, 24.9
5: C1-C2-N3-C4 85°; C4-C5-C6-C7 79°; C5-C6-C7-N8 51°; C6-C7-N8-C9 168°; C7-N8-C9-C10 -17°, 28.9

CC[N@@]1C[C@@H]1[C@H](CNC(C)=O)[C@@H](Cl)[C@@H](C)c1nc(F)ccc1CN

1: C1-C2-N3-C4 -156°; C4-C5-C6-C7 -148°; C5-C6-C7-N8 64°; C6-C7-N8-C9 76°; C7-N8-C9-C10 -170°; hydrogen bond N24-H···O11 2.17 Å, 0.0
2: C1-C2-N3-C4 87°; C4-C5-C6-C7 -32°; C5-C6-C7-N8 92°; C6-C7-N8-C9 75°; C7-N8-C9-C10 178°, 15.0
3: C1-C2-N3-C4 -156°; C4-C5-C6-C7 -137°; C5-C6-C7-N8 -175°; C6-C7-N8-C9 93°; C7-N8-C9-C10 -173°, 23.9
4: C1-C2-N3-C4 -157°; C4-C5-C6-C7 -68°; C5-C6-C7-N8 63°; C6-C7-N8-C9 80°; C7-N8-C9-C10 17°, 24.5
5: C1-C2-N3-C4 87°; C4-C5-C6-C7 -36°; C5-C6-C7-N8 -175°; C6-C7-N8-C9 -72°; C7-N8-C9-C10 176°, 30.9

CSCC(C)(C)SC

1: C1-S2-C3-C4 -96°; S2-C3-C4-C5 -65°; C3-C4-S7-C8 -71°, 0.0
2: C1-S2-C3-C4 98°; S2-C3-C4-C5 61°; C3-C4-S7-C8 -70°, 0.6
3: C1-S2-C3-C4 -167°; S2-C3-C4-C5 67°; C3-C4-S7-C8 -50°, 0.9
4: C1-S2-C3-C4 -95°; S2-C3-C4-C5 58°; C3-C4-S7-C8 173°, 1.8
5: C1-S2-C3-C4 178°; S2-C3-C4-C5 57°; C3-C4-S7-C8 -72°, 1.9